## Geometry and vibrations, calculated (isolated molecules, Å, at the energy minimum)

### CC(=O)[C@]1(C(=O)O[C@]2(O)CCNC[C@@H]2F)CCN1, C11H17FN2O4

35
C11H17FN2O4
C -0.2081 -0.0232 -1.0755
C -0.6443 -0.2054 1.2616
F 1.2069 0.4379 2.5794
H 1.1552 2.6518 -3.7811
O -1.3766 -0.1555 -1.3615
H -1.8134 0.8116 4.7369
C 0.2154 -0.5154 2.4817
H 0.6665 -0.2532 -4.2669
H 2.4476 1.4294 -3.9005
H -2.7488 1.9425 2.9109
H 0.0271 -0.6421 4.5949
H 0.4890 -2.4069 -2.7263
C -0.6313 -0.5078 3.7381
H -0.7074 1.9048 1.5289
H -2.9860 0.2085 2.6457
H 0.9822 -2.5858 -1.0482
O -1.4479 -1.3231 1.0789
C 1.9105 -0.9510 -2.0276
N -1.3196 0.7676 3.8577
C 1.4922 1.6773 -3.4374
C 0.9057 0.2002 -2.0730
C 0.4822 0.5183 -3.5239
N 1.5074 1.5342 -1.9583
C -1.4220 1.0859 1.4573
H -1.9834 -1.1474 0.2945
C -2.2305 0.9998 2.7454
H 0.6898 -1.4858 2.3343
O 3.0972 -0.7223 -1.9963
H -2.0710 1.2538 0.5993
O 0.2909 -0.0645 0.1603
H 2.4377 1.4914 -1.5571
H 2.1112 -3.0522 -2.3348
C 1.3411 -2.3425 -2.0503
H -1.3108 -1.3684 3.6797
H -0.5548 0.8375 -3.5667

Harmonic vibrations (cm^-1): 23, 35, 64, 87, 114, 121, 126, 134, 146, 184, 205, 210, 248, 288, 293, 318, 341, 385, 391, 415, 448, 476, 493, 539, 544, 570, 599, 626, 669, 712, 756, 771, 799, 800, 836, 890, 905, 919, 941, 956, 971, 979, 988, 1013, 1020, 1033, 1077, 1083, 1111, 1114, 1136, 1147, 1170, 1187, 1191, 1198, 1221, 1234, 1247, 1262, 1269, 1312, 1328, 1339, 1345, 1360, 1379, 1396, 1398, 1407, 1433, 1469, 1475, 1485, 1489, 1491, 1494, 1496, 1514, 1527, 1761, 1780, 2970, 2984, 3042, 3055, 3074, 3087, 3092, 3098, 3102, 3114, 3117, 3132, 3159, 3165, 3512, 3558, 3743
Zero-point energy: 181.1 kcal/mol
Entropy at 298.15 K (vibrations below 60 cm^-1 counted as 60): 555.4 J/(mol K)
Rotational constants (GHz): 0.850, 0.256, 0.245

### NC(=O)/C=C/C=C\Cc1ccccc1, C12H13NO

27
C12H13NO
H 0.6009 0.9983 -0.8156
H 4.5043 1.2042 -2.5673
C -1.8576 -0.0818 0.9865
N -5.1640 1.4165 0.9546
H -0.7228 0.2128 2.8002
O -4.1480 0.1907 -0.6480
C -4.1150 0.7023 0.4567
H -1.8798 -0.5152 -0.0059
C 1.7907 -0.7780 -0.6278
C -0.6799 -0.2366 1.8146
H 1.2655 -0.8942 2.1692
C 2.5201 1.2416 -1.7423
C 0.4479 -0.8741 1.4575
H -5.9402 1.5944 0.3446
C 3.0212 -1.3604 -0.9189
C -2.9540 0.5864 1.3733
H -5.0846 1.9370 1.8060
H 2.3187 2.2546 -2.0614
H 1.0756 -2.5513 0.3150
H 3.2175 -2.3765 -0.6016
C 1.5514 0.5326 -1.0446
C 0.7282 -1.5317 0.1399
C 3.9965 -0.6513 -1.6154
H 4.9470 -1.1177 -1.8337
H -0.1783 -1.6021 -0.4596
H -3.0096 1.0483 2.3524
C 3.7481 0.6512 -2.0286

Harmonic vibrations (cm^-1): 15, 19, 38, 91, 94, 157, 167, 188, 210, 268, 331, 366, 410, 423, 442, 496, 551, 585, 615, 628, 644, 708, 718, 758, 776, 844, 858, 876, 915, 925, 947, 983, 988, 1003, 1006, 1019, 1024, 1050, 1084, 1099, 1142, 1172, 1200, 1205, 1224, 1244, 1281, 1308, 1328, 1338, 1365, 1379, 1447, 1486, 1492, 1532, 1626, 1633, 1652, 1657, 1692, 1757, 3050, 3102, 3146, 3159, 3166, 3170, 3171, 3182, 3185, 3195, 3207, 3611, 3751
Zero-point energy: 139.5 kcal/mol
Entropy at 298.15 K (vibrations below 60 cm^-1 counted as 60): 488.2 J/(mol K)
Rotational constants (GHz): 1.625, 0.253, 0.235

### CN(C)C[C@]12C[C@H](NC(=O)c3ncccn3)[C@]1(C)CCN2C#N, C16H22N6O

45
C16H22N6O
C 0.8774 2.7711 -3.5744
H 0.8897 -0.5595 -2.6382
H -0.8394 1.0374 -1.0926
H -0.7324 -0.7792 3.9845
N 1.2615 4.2090 -1.2887
C 0.0486 2.5283 -0.0307
H 1.8185 -0.0570 1.5016
C 1.5800 3.9634 -3.6402
H -1.4107 -3.2969 -2.2217
C -0.8984 -3.0321 -1.2984
H -0.1037 -3.7693 -1.1118
H 1.0057 -2.0741 3.6269
C 0.6008 3.0560 -1.3407
C -1.9564 -0.5844 0.6583
C 0.3236 -1.2938 -0.1937
N -1.9179 -3.5203 3.2983
H 1.1347 -2.0040 0.0261
H 1.9779 4.3357 -4.5715
C 1.0546 -1.8381 2.5672
C 0.5352 -1.5852 -2.5411
C 1.1254 -0.2784 2.3093
H 0.7038 2.1675 -4.4556
H -1.6124 -3.0949 -0.4787
H 0.7858 -0.3275 -0.3790
N -0.3704 -1.6812 -1.4094
C -1.1001 -0.0333 3.2837
C -0.6050 -1.2321 1.0508
H -1.8806 1.5074 1.5426
H -2.1715 -0.1836 3.1824
C -0.3336 -0.0362 1.9503
H -0.9384 0.9504 3.7274
H 2.2836 5.5927 -2.4138
H 1.4061 -2.2507 -2.4369
H 1.4582 0.2447 3.2030
H -2.7702 -0.8067 1.3393
H 1.9167 -2.3442 2.1404
N -0.1952 -2.3771 1.8954
C -1.2760 0.7912 0.9898
H -2.2645 -0.7356 -0.3716
C 1.7458 4.6540 -2.4477
N 0.3821 2.3073 -2.4264
N -0.7333 1.4365 -0.1731
C -1.1140 -2.9605 2.6696
O 0.3032 3.0413 1.0416
H 0.0053 -1.8577 -3.4526

Harmonic vibrations (cm^-1): 23, 27, 33, 55, 58, 81, 98, 112, 134, 156, 173, 216, 236, 241, 264, 267, 272, 301, 307, 314, 341, 360, 402, 409, 430, 437, 440, 446, 454, 489, 529, 540, 561, 598, 621, 637, 637, 674, 712, 736, 747, 817, 828, 846, 853, 857, 872, 885, 896, 899, 936, 965, 983, 1000, 1004, 1009, 1013, 1039, 1059, 1070, 1076, 1091, 1113, 1117, 1123, 1138, 1155, 1165, 1190, 1198, 1205, 1214, 1218, 1228, 1245, 1253, 1259, 1273, 1284, 1294, 1311, 1318, 1325, 1338, 1355, 1402, 1415, 1420, 1445, 1450, 1470, 1471, 1485, 1493, 1496, 1500, 1505, 1508, 1511, 1517, 1518, 1526, 1546, 1608, 1622, 1755, 2261, 2943, 2954, 2958, 3047, 3072, 3081, 3082, 3087, 3090, 3108, 3114, 3120, 3123, 3127, 3130, 3144, 3148, 3177, 3179, 3182, 3222, 3594
Zero-point energy: 236.6 kcal/mol
Entropy at 298.15 K (vibrations below 60 cm^-1 counted as 60): 628.3 J/(mol K)
Rotational constants (GHz): 0.515, 0.170, 0.143

### CN(C)C[C@]12C[C@H](NC(=O)c3ncccn3)[C@@]1(C)CCN2C#N, C16H22N6O

45
C16H22N6O
C 0.2288 0.6519 2.5749
C -0.0931 -0.4667 1.6060
N 0.6186 -0.4661 -5.1684
H -2.8014 0.1460 0.6892
C -0.5826 -2.3279 3.0564
N -0.9373 1.4261 2.9881
H -1.4634 3.3839 3.4770
N 0.9655 -0.8149 -1.6067
C -2.1700 -0.6451 0.2834
C -0.5779 2.8214 3.1856
H -1.1598 1.9424 0.3257
H 0.9237 1.3216 2.0655
H -2.5364 -0.9369 -0.6995
C -0.5780 1.2593 -0.2915
C 1.1084 -1.1303 0.8914
H -2.4153 1.4949 4.4579
H 1.9404 -0.4287 0.8060
O -0.8546 -1.1303 -2.9137
H -0.1942 3.2423 2.2574
N 2.4510 -0.0944 -3.6894
H 0.1835 2.9534 3.9696
C 1.1894 -0.4372 -3.9679
H 4.2348 0.5284 -4.5067
C 0.3186 -0.8317 -2.7909
H -0.2076 -2.1386 -0.5538
C -2.1204 -1.8219 1.2497
H 1.4705 -2.0720 1.2997
H -0.9349 1.3195 -1.3199
H 1.9283 -0.5224 -1.6023
C 2.7259 0.2519 -6.0250
H -3.0451 -1.9604 1.8065
N -1.0366 -1.4440 2.1726
N -0.1785 -3.0699 3.8574
H -0.8332 0.9606 5.0611
H 0.7711 0.2385 3.4409
C -0.7327 -0.1526 0.2208
H 0.4637 1.5841 -0.2825
C 0.2771 -1.1744 -0.3995
H -1.8840 -2.7570 0.7370
H 0.9419 -0.1423 -7.1723
C 3.2130 0.2499 -4.7275
C -1.5322 0.9069 4.2127
H 3.3470 0.5298 -6.8621
H -1.8313 -0.1274 4.0785
C 1.3992 -0.1198 -6.1916

Harmonic vibrations (cm^-1): 20, 25, 36, 50, 56, 62, 83, 94, 133, 145, 150, 192, 212, 232, 234, 244, 260, 272, 280, 298, 332, 340, 354, 388, 402, 423, 430, 442, 447, 491, 513, 529, 537, 561, 610, 626, 637, 673, 699, 715, 732, 751, 817, 820, 853, 867, 885, 891, 934, 951, 985, 1004, 1010, 1013, 1016, 1035, 1049, 1061, 1063, 1079, 1089, 1100, 1117, 1122, 1151, 1160, 1172, 1189, 1199, 1205, 1215, 1218, 1229, 1254, 1261, 1276, 1282, 1286, 1298, 1304, 1322, 1327, 1341, 1367, 1381, 1396, 1411, 1422, 1440, 1451, 1467, 1471, 1482, 1485, 1487, 1496, 1499, 1505, 1506, 1514, 1520, 1538, 1550, 1609, 1623, 1752, 2264, 2940, 2946, 2951, 3032, 3034, 3050, 3059, 3072, 3073, 3074, 3088, 3102, 3103, 3120, 3122, 3124, 3126, 3158, 3180, 3184, 3223, 3620
Zero-point energy: 236.1 kcal/mol
Entropy at 298.15 K (vibrations below 60 cm^-1 counted as 60): 645.2 J/(mol K)
Rotational constants (GHz): 0.585, 0.127, 0.120

### CN(C)C[C@]12C[C@@H](NC(=O)c3ncccn3)[C@@]1(C)CCN2C#N, C16H22N6O

45
C16H22N6O
H 0.7062 2.3470 -0.5237
H 0.1267 -2.1306 -1.1149
N 1.2778 -1.0341 1.1317
H -2.8422 -0.8075 0.5272
C 1.8944 4.5166 -4.3374
H 1.9974 0.1798 -0.4586
H -0.9015 1.2767 2.3305
H 0.2372 -0.5759 -1.9521
H 0.7199 1.4641 1.6488
C -0.5377 1.9857 -2.0768
C 0.7702 3.9077 -4.8776
H -2.1163 -4.4373 2.5464
C 1.6230 -0.8327 -0.2854
H 0.3516 -3.4537 3.8939
C 0.3014 -3.5463 2.7982
H 3.0281 4.6732 -2.5070
N 1.3991 3.4352 -2.2803
H -1.8932 1.3462 0.1115
C -0.8524 1.0226 0.1253
N -0.0163 3.0979 -4.1687
C -2.0671 -3.3750 2.7803
N 2.9918 -0.5108 2.8724
H 0.2079 -4.6016 2.5469
C 2.1715 4.2420 -3.0078
H -0.2293 -1.1830 3.4604
C -0.2352 0.9493 1.5346
C 0.2900 -1.0612 -0.9791
C -2.1193 -1.1797 -0.2013
H -2.1409 -3.2623 3.8729
C -0.7639 -0.5345 -0.0121
C -0.7524 -1.3910 2.5126
H 2.3931 -1.5436 -0.5765
H -2.9247 -2.8838 2.3230
N -0.8339 -2.8215 2.2445
N -0.1073 1.8258 -0.8071
O -1.5247 1.4378 -2.5292
C 0.3411 2.9060 -2.9027
H 1.2297 -3.1741 2.3777
C 2.2020 -0.7365 2.0482
H 0.4866 4.0692 -5.9094
H 2.5223 5.1702 -4.9228
H -1.7644 -0.9991 2.6291
H -2.4925 -0.9266 -1.1940
C -0.1011 -0.5903 1.4045
H -2.0526 -2.2608 -0.0961

Harmonic vibrations (cm^-1): 14, 26, 34, 56, 62, 73, 80, 101, 133, 147, 161, 189, 211, 224, 238, 246, 257, 270, 271, 305, 327, 352, 363, 396, 402, 428, 435, 438, 466, 493, 517, 524, 550, 569, 592, 630, 637, 666, 704, 715, 732, 797, 803, 818, 853, 863, 884, 886, 913, 958, 991, 1005, 1010, 1013, 1014, 1031, 1046, 1062, 1064, 1075, 1090, 1111, 1118, 1122, 1134, 1151, 1166, 1187, 1195, 1196, 1206, 1216, 1243, 1250, 1256, 1269, 1279, 1294, 1297, 1305, 1319, 1324, 1338, 1364, 1377, 1402, 1406, 1411, 1441, 1450, 1468, 1471, 1476, 1486, 1487, 1497, 1500, 1502, 1510, 1516, 1519, 1529, 1550, 1609, 1623, 1755, 2263, 2940, 2946, 2950, 3027, 3030, 3055, 3063, 3067, 3070, 3075, 3089, 3102, 3110, 3119, 3122, 3125, 3132, 3159, 3181, 3185, 3223, 3609
Zero-point energy: 236.1 kcal/mol
Entropy at 298.15 K (vibrations below 60 cm^-1 counted as 60): 641.5 J/(mol K)
Rotational constants (GHz): 0.617, 0.137, 0.122

### COC(=O)[C@]1(S(N)(=O)=O)CCCCC[C@@H]2NCNC[C@@H]21, C12H23N3O4S

43
C12H23N3O4S
H 1.4628 0.1708 -1.6035
H -0.5904 0.4294 -2.3970
H -0.6031 -2.9981 -3.6828
H -0.2342 4.2302 0.2400
H -0.4488 -3.3292 -1.3908
H -0.7437 -1.1925 2.1034
H 3.1074 -1.7107 0.1356
H 3.3027 0.1386 1.7285
O -3.2475 -0.5174 0.9508
H 0.3849 -1.5457 -3.5288
H -2.5776 2.3047 2.4538
C 2.7848 -0.7035 -0.1471
C -0.3742 -2.1545 -3.0344
H 1.4066 3.7252 0.6821
N 0.2036 -2.6692 -1.8000
H -2.3307 -1.9012 -2.5562
N -2.5486 1.2973 2.4324
H 1.4833 -1.7367 1.8849
C -1.3184 -0.2423 -1.9476
H -3.2783 0.8478 2.9648
O -2.8512 1.7516 -0.0052
C -0.7986 -0.7612 -0.5908
H 3.6606 -0.2100 -0.5741
O -0.1115 2.4408 1.2825
N -1.5599 -1.3319 -2.8871
H 1.5931 -0.4583 3.0477
C -0.7289 0.2749 0.5646
C 1.3487 -0.6616 2.0045
O 0.2944 1.9717 -0.8660
H 0.2887 4.2999 1.9503
H -0.3802 0.4213 2.6507
H 2.0996 1.0667 0.8946
C 0.4793 -1.6092 -0.8170
C 0.3715 3.7634 1.0121
C -0.1523 -0.3022 1.8759
H 2.1794 -1.3569 -2.0766
S -2.5046 0.7044 0.9059
H -1.5421 -1.4821 -0.2365
C 1.7282 -0.8203 -1.2415
C 2.3956 0.0432 1.1287
H -2.2380 0.3241 -1.8254
H 0.7031 -2.1408 0.1059
C -0.1156 1.6295 0.2086

Harmonic vibrations (cm^-1): 55, 64, 79, 105, 111, 126, 152, 163, 175, 181, 190, 194, 212, 240, 245, 263, 284, 290, 304, 317, 333, 354, 373, 408, 425, 448, 459, 494, 504, 532, 566, 589, 601, 627, 673, 700, 773, 792, 796, 804, 831, 838, 864, 866, 898, 919, 929, 961, 976, 990, 1012, 1023, 1038, 1068, 1082, 1090, 1100, 1120, 1137, 1149, 1159, 1168, 1176, 1185, 1187, 1209, 1220, 1227, 1250, 1259, 1289, 1308, 1326, 1332, 1348, 1372, 1376, 1378, 1382, 1391, 1395, 1397, 1404, 1411, 1413, 1428, 1476, 1485, 1489, 1490, 1496, 1496, 1503, 1505, 1506, 1510, 1511, 1524, 1579, 1804, 3012, 3027, 3036, 3043, 3051, 3051, 3057, 3064, 3066, 3074, 3088, 3091, 3094, 3112, 3125, 3143, 3148, 3149, 3178, 3491, 3498, 3547, 3668
Zero-point energy: 233.1 kcal/mol
Entropy at 298.15 K (vibrations below 60 cm^-1 counted as 60): 590.7 J/(mol K)
Rotational constants (GHz): 0.424, 0.320, 0.247